Reaction energies (computed, isolated molecules, 298.15 K, machine-learned potential, ±0.4 kcal/mol):

reaction: type; heat of reaction (kcal/mol)
O=C=CCS + ClCl = O=C=CC(S)Cl + Cl: chlorination of a saturated carbon; -27.0
O=C=CCS + C = CC=C=O + CS: exchange of groups with methane; 3.0
O=C=CCS + C = C=C=O + CCS: exchange of groups with methane; 0.4